Calculated enthalpies of homolysis (gas phase, 298.15 K, ±0.5 kcal/mol)

CC(C)c1ncc(CN)cn1

bond: radicals formed, enthalpy of homolysis (kcal/mol)
C-C: [CH3] (methyl radical) + C[CH]c1ncc(CN)cn1, 77.7
C-C: C[CH]C (isopropyl radical) + NCc1cn[c]nc1, 100.4
C-C: CC(C)c1nc[c]cn1 + [CH2]N, 97.0
C-N: [CH2]c1cnc(C(C)C)nc1 + [NH2] (amino radical), 73.6
C-H: [CH2]C(C)c1ncc(CN)cn1 + [H] (hydrogen atom), 102.3
C-H: C[C](C)c1ncc(CN)cn1 + [H] (hydrogen atom), 85.7
C-H: CC(C)c1n[c]c(CN)cn1 + [H] (hydrogen atom), 105.3
C-H: CC(C)c1ncc([CH]N)cn1 + [H] (hydrogen atom), 80.4
N-H: CC(C)c1ncc(C[NH])cn1 + [H] (hydrogen atom), 100.4

CC(C)c1ncc(CO)cn1

C-C: [CH3] (methyl radical) + C[CH]c1ncc(CO)cn1, 77.6
C-C: C[CH]C (isopropyl radical) + OCc1cn[c]nc1, 100.7
C-C: CC(C)c1nc[c]cn1 + [CH2]O, 100.4
C-O: [CH2]c1cnc(C(C)C)nc1 + [OH] (hydroxyl radical), 81.3
C-H: [CH2]C(C)c1ncc(CO)cn1 + [H] (hydrogen atom), 102.8
C-H: C[C](C)c1ncc(CO)cn1 + [H] (hydrogen atom), 86.4
C-H: CC(C)c1n[c]c(CO)cn1 + [H] (hydrogen atom), 105.5
C-H: CC(C)c1ncc([CH]O)cn1 + [H] (hydrogen atom), 83.5
O-H: CC(C)c1ncc(C[O])cn1 + [H] (hydrogen atom), 105.8

CC(C)c1ncc(Cl)cn1

C-C: [CH3] (methyl radical) + C[CH]c1ncc(Cl)cn1, 77.5
C-C: C[CH]C (isopropyl radical) + Clc1cn[c]nc1, 101.6
C-Cl: CC(C)c1nc[c]cn1 + [Cl] (chlorine atom), 96.9
C-H: [CH2]C(C)c1ncc(Cl)cn1 + [H] (hydrogen atom), 102.5
C-H: C[C](C)c1ncc(Cl)cn1 + [H] (hydrogen atom), 85.6
C-H: CC(C)c1n[c]c(Cl)cn1 + [H] (hydrogen atom), 107.1

CC(C)c1ncc(F)cn1

C-C: [CH3] (methyl radical) + C[CH]c1ncc(F)cn1, 77.9
C-C: C[CH]C (isopropyl radical) + Fc1cn[c]nc1, 101.6
C-F: CC(C)c1nc[c]cn1 + [F] (fluorine atom), 124.9
C-H: [CH2]C(C)c1ncc(F)cn1 + [H] (hydrogen atom), 102.5
C-H: C[C](C)c1ncc(F)cn1 + [H] (hydrogen atom), 85.9
C-H: CC(C)c1n[c]c(F)cn1 + [H] (hydrogen atom), 106.7

CC(C)c1ncc(N(C)C)cn1

C-C: [CH3] (methyl radical) + C[CH]c1ncc(N(C)C)cn1, 76.8
C-C: C[CH]C (isopropyl radical) + CN(C)c1cn[c]nc1, 100.9
C-N: CC(C)c1nc[c]cn1 + C[N]C, 95.5
C-N: C[N]c1cnc(C(C)C)nc1 + [CH3] (methyl radical), 70.3
C-H: [CH2]C(C)c1ncc(N(C)C)cn1 + [H] (hydrogen atom), 102.3
C-H: C[C](C)c1ncc(N(C)C)cn1 + [H] (hydrogen atom), 85.1
C-H: CC(C)c1n[c]c(N(C)C)cn1 + [H] (hydrogen atom), 103.3
C-H: [CH2]N(C)c1cnc(C(C)C)nc1 + [H] (hydrogen atom), 90.7

CC(C)c1ncc(O)cn1

C-C: [CH3] (methyl radical) + C[CH]c1ncc(O)cn1, 77.5
C-C: C[CH]C (isopropyl radical) + Oc1cn[c]nc1, 101.2
C-O: CC(C)c1nc[c]cn1 + [OH] (hydroxyl radical), 111.0
C-H: [CH2]C(C)c1ncc(O)cn1 + [H] (hydrogen atom), 102.4
C-H: C[C](C)c1ncc(O)cn1 + [H] (hydrogen atom), 85.7
C-H: CC(C)c1n[c]c(O)cn1 + [H] (hydrogen atom), 104.7
O-H: CC(C)c1ncc([O])cn1 + [H] (hydrogen atom), 87.9

CC(C)c1ncc(S(C)(=O)=O)cn1

C-C: [CH3] (methyl radical) + C[CH]c1ncc(S(C)(=O)=O)cn1, 77.5
C-C: C[CH]C (isopropyl radical) + CS(=O)(=O)c1cn[c]nc1, 101.9
C-S: CC(C)c1nc[c]cn1 + C[S](=O)=O, 82.3
C-S: CC(C)c1ncc([S](=O)=O)cn1 + [CH3] (methyl radical), 72.5
C-H: [CH2]C(C)c1ncc(S(C)(=O)=O)cn1 + [H] (hydrogen atom), 102.4
C-H: C[C](C)c1ncc(S(C)(=O)=O)cn1 + [H] (hydrogen atom), 84.9
C-H: CC(C)c1n[c]c(S(C)(=O)=O)cn1 + [H] (hydrogen atom), 107.1
C-H: [CH2]S(=O)(=O)c1cnc(C(C)C)nc1 + [H] (hydrogen atom), 104.4

CCc1cnc(-c2ccccc2)nc1

C-C: [CH3] (methyl radical) + [CH2]c1cnc(-c2ccccc2)nc1, 77.2
C-C: [CH2]C (ethyl radical) + [c]1cnc(-c2ccccc2)nc1, 104.8
C-C: CCc1cn[c]nc1 + [c]1ccccc1 (phenyl radical), 117.7
C-H: [CH2]Cc1cnc(-c2ccccc2)nc1 + [H] (hydrogen atom), 101.9
C-H: C[CH]c1cnc(-c2ccccc2)nc1 + [H] (hydrogen atom), 87.0
C-H: CCc1[c]nc(-c2ccccc2)nc1 + [H] (hydrogen atom), 105.4
C-H: CCc1cnc(-c2[c]cccc2)nc1 + [H] (hydrogen atom), 113.8
C-H: CCc1cnc(-c2c[c]ccc2)nc1 + [H] (hydrogen atom), 112.6
C-H: CCc1cnc(-c2cc[c]cc2)nc1 + [H] (hydrogen atom), 112.7